Reaction enthalpies from bond strengths, computed (gas phase, 298.15 K, bond dissociation enthalpies in kJ/mol, ±2 kJ/mol)

Fc1ccc(C2COOC2)cc1 + ClCl -> Fc1ccc(C2(Cl)COOC2)cc1 + Cl
Broken: C-H in Fc1ccc(C2COOC2)cc1 367, Cl-Cl in ClCl 242
Formed: C-Cl in Fc1ccc(C2(Cl)COOC2)cc1 293, H-Cl in Cl 431
ΔH = 609 - 724 = -115 kJ/mol

NC(=O)C1COOC1 + O -> NO + O=CC1COOC1
Broken: N-C in NC(=O)C1COOC1 420, O-H in O 496
Formed: N-O in NO 266, C-H in O=CC1COOC1 374
ΔH = 916 - 640 = 276 kJ/mol